## Computed bond lengths and angles (isolated molecules, atoms numbered as in the SMILES, hydrogens last)

### N#CCCC(O)(O)Cc1ccccc1

bond: length (Å)
N1#C2: 1.157
C2-C3: 1.463
C3-C4: 1.531
C4-C5: 1.529
C5-O6: 1.406
C5-O7: 1.407
C5-C8: 1.533
C8-C9: 1.503
C9:C10: 1.395
C10:C11: 1.392
C11:C12: 1.389
C12:C13: 1.392
C13:C14: 1.389
C14:C9: 1.396

angle: value (degrees)
N1-C2-C3: 177.5
C2-C3-C4: 112.9
C3-C4-C5: 114.3
C4-C5-O6: 112.4
C4-C5-O7: 106.0
C4-C5-C8: 110.4
O6-C5-O7: 111.0
O6-C5-C8: 105.6
O7-C5-C8: 111.5
C5-C8-C9: 112.4
C8-C9-C10: 120.1
C8-C9-C14: 121.1
C10-C9-C14: 118.7
C9-C10-C11: 120.9

### C=C[C@@H](CS[C@@H]1C[C@H]2NCOC[C@@H]2CN1)C(=O)c1csnn1

bond: length (Å)
C1=C2: 1.333
C2-C3: 1.496
C3-C4: 1.546
C4-S5: 1.814
S5-C6: 1.860
C6-C7: 1.527
C7-C8: 1.517
C8-N9: 1.459
N9-C10: 1.439
C10-O11: 1.422
O11-C12: 1.418
C12-C13: 1.519
C13-C14: 1.517
C14-N15: 1.460
C3-C16: 1.518
C16=O17: 1.211
C16-C18: 1.489
C18:C19: 1.373
C19:S20: 1.676
S20:N21: 1.690
N21:N22: 1.283
N15-C6: 1.440
N22:C18: 1.367
C13-C8: 1.528

angle: value (degrees)
C1-C2-C3: 123.3
C2-C3-C4: 113.1
C2-C3-C16: 110.8
C4-C3-C16: 109.5
C3-C4-S5: 115.6
C4-S5-C6: 100.4
S5-C6-C7: 107.4
S5-C6-N15: 116.2
C7-C6-N15: 110.2
C6-C7-C8: 110.8
C7-C8-N9: 111.9
C7-C8-C13: 110.1
N9-C8-C13: 111.8
C8-N9-C10: 110.2